# Computed bonds broken and formed (gas phase, 298.15 K, bond dissociation enthalpies in kJ/mol, ±2 kJ/mol)

CSc1cc(CN)on1 + ClCl (chlorine) → Cl (hydrogen chloride) + CSc1noc(CN)c1Cl
Broken: H-C in CSc1cc(CN)on1 509, Cl-Cl in ClCl (chlorine) 242
Formed: H-Cl in Cl (hydrogen chloride) 431, C-Cl in CSc1noc(CN)c1Cl 426
ΔH = 751 - 857 = -106 kJ/mol

Cc1cc(C(N)=O)no1 + F (hydrogen fluoride) → NC(=O)c1cc(CF)on1 + [H][H] (hydrogen)
Broken: C-H in Cc1cc(C(N)=O)no1 378, F-H in F (hydrogen fluoride) 570
Formed: C-F in NC(=O)c1cc(CF)on1 401, H-H in [H][H] (hydrogen) 435
ΔH = 948 - 836 = 112 kJ/mol

Cc1ccno1 + N (ammonia) → NCc1ccno1 + [H][H] (hydrogen)
Broken: C-H in Cc1ccno1 377, N-H in N (ammonia) 449
Formed: C-N in NCc1ccno1 305, H-H in [H][H] (hydrogen) 435
ΔH = 826 - 740 = 86 kJ/mol

Clc1cc(Br)on1 + Br (hydrogen bromide) → Brc1cc(Br)on1 + Cl (hydrogen chloride)
Broken: C-Cl in Clc1cc(Br)on1 408, Br-H in Br (hydrogen bromide) 365
Formed: C-Br in Brc1cc(Br)on1 346, Cl-H in Cl (hydrogen chloride) 431
ΔH = 773 - 777 = -4 kJ/mol